# Calculated electron affinities of radicals (isolated molecules, 298.15 K, ±1.6 kJ/mol)

radical: anion | electron affinity (kJ/mol)
- CP[S]: CP[S-] | 202
- [CH2]S(=O)(=O)PC: [CH2-]S(=O)(=O)PC | 242